**Computed conformers of C=C[C@]1(C)[C@@H](NC(=O)c2cnsn2)CO[C@H]1Cl (gas phase, atoms numbered as in the SMILES, hydrogens last, machine-learned potential, ±0.004 eV)**

conformer: shape | energy above the lowest (eV)
1: C1-C2-C3-C4 2°; C3-C5-N6-C7 -97°; C5-N6-C7-O8 -5°; N6-C7-C9-C10 178° | 0.000
2: C1-C2-C3-C4 -138°; C3-C5-N6-C7 -97°; C5-N6-C7-O8 -5°; N6-C7-C9-C10 178° | 0.001
3: C1-C2-C3-C4 113°; C3-C5-N6-C7 -101°; C5-N6-C7-O8 -5°; N6-C7-C9-C10 179° | 0.028